Interaction energies (calculated, gas phase, molecules kept rigid in the shapes that they have in contact, zero with the same shapes far apart, machine-learned potential, ±0.1 kcal/mol)

**C#CCCOC and CBr, O···Br**

distance (Å),interaction energy (kcal/mol)
3.20,-2.9
3.40,-4.2
3.60,-4.5
3.80,-4.3
4.00,-3.8
4.30,-3.1
4.60,-2.4
5.10,-1.5
5.60,-1.0
6.60,-0.4
7.60,-0.2
9.60,-0.1

**O=CC#CCF and COC=O, C···C**

distance (Å),interaction energy (kcal/mol)
2.95,-2.8
3.15,-5.0
3.35,-5.5
3.55,-5.2
3.75,-4.6
4.05,-3.6
4.35,-2.8
4.85,-1.8
5.35,-1.2
6.35,-0.6
7.35,-0.3
9.35,-0.1

**CCCBr and C=C, Br···C**

distance (Å),interaction energy (kcal/mol)
3.48,-1.4
3.68,-2.3
3.88,-2.6
4.08,-2.4
4.28,-2.2
4.58,-1.7
4.88,-1.3
5.38,-0.8
5.88,-0.5
6.88,-0.2
7.88,-0.1
9.88,0.0

**CC[C@@H](C)C#N and Cl, N···Cl**

distance (Å),interaction energy (kcal/mol)
2.87,-2.7
3.07,-5.6
3.27,-6.2
3.47,-5.8
3.67,-5.1
3.97,-4.0
4.27,-3.1
4.77,-2.0
5.27,-1.4
6.27,-0.7
7.27,-0.4
9.27,-0.2

**C[C@@H](O)C#N and S, H···S**

distance (Å),interaction energy (kcal/mol)
2.07,-3.2
2.27,-5.4
2.47,-5.9
2.67,-5.6
2.87,-5.0
3.17,-3.9
3.47,-3.0
3.97,-1.9
4.47,-1.2
5.47,-0.5
6.47,-0.2
8.47,-0.1

**CCO and C#N, O···H**

distance (Å),interaction energy (kcal/mol)
1.59,-2.3
1.79,-5.4
1.99,-6.1
2.19,-5.7
2.39,-5.1
2.69,-4.0
2.99,-3.1
3.49,-2.0
3.99,-1.4
4.99,-0.7
5.99,-0.4
7.99,-0.2